Proton affinities, computed (gas phase, 298.15 K, machine-learned potential, ±0.4 kcal/mol)

**FCC=S**

ion formed: atom, proton affinity (kcal/mol)
- FCC=[SH+]: S, 189.3

**Fc1ccc(C=S)cc1**

- Fc1ccc(C=[SH+])cc1: S, 204.0

**O=C(O)C=S**

- OC(=[OH+])C=S: O, 186.7
- O=C(O)C=[SH+]: S, 182.5
- O=C([OH2+])C=S: O, 165.8

**O=CC=S**

- O=CC=[SH+]: S, 179.8
- [OH+]=CC=S: O, 179.0

**O=[N+]([O-])C=S**

- O=[N+]([O-])C=[SH+]: S, 165.3

**OB(O)C=S**

- OB(O)C=[SH+]: S, 193.3
- OB([OH2+])C=S: O, 178.3

**OC=S**

- OC=[SH+]: S, 186.5

**OCCC=S**

- OCCC=[SH+]: S, 199.3
- [OH2+]CCC=S: O, 198.5